Computed forces (eV/Å, ±0.009) and positions (Å), a distorted molecule. Atoms in the order of the SMILES, hydrogens last

[SiH3][C@@H]1C=C[C@H](c2cccs2)C=C1

Energy above the relaxed shape: 3.11 eV

24
forces, positions
Si 0.03 0.00 0.06 2.37 2.15 -0.63
C 0.00 0.01 0.01 1.91 1.23 0.95
C 0.05 -0.01 -0.03 2.04 -0.25 0.73
C -0.07 0.01 0.01 1.01 -1.09 0.74
C -0.04 -0.09 0.14 -0.41 -0.68 1.00
C 0.66 -0.09 1.83 -1.31 -1.01 -0.17
C 0.33 -0.50 2.26 -2.37 -1.87 -0.19
C -5.51 -7.18 7.61 -3.00 -1.95 -1.47
C 0.48 6.45 -17.43 -2.32 -1.18 -2.08
S 2.70 1.55 1.93 -1.08 -0.28 -1.71
C 0.00 -0.05 -0.02 -0.51 0.77 1.38
C 0.01 0.03 -0.01 0.53 1.62 1.37
H 0.00 0.00 -0.01 3.76 1.81 -1.02
H -0.02 -0.01 -0.01 1.45 1.77 -1.72
H 0.00 0.00 -0.02 2.29 3.61 -0.39
H -0.01 0.00 -0.01 2.63 1.56 1.70
H -0.01 0.01 0.00 3.04 -0.63 0.53
H 0.01 -0.01 0.00 1.18 -2.14 0.55
H 0.02 0.00 0.05 -0.80 -1.28 1.83
H 0.11 0.03 0.18 -2.69 -2.43 0.68
H 0.20 0.27 -0.29 -3.85 -2.57 -1.69
H 1.07 -0.43 3.76 -2.67 -0.99 -3.42
H 0.00 0.00 0.01 -1.49 1.13 1.68
H 0.00 0.00 0.00 0.37 2.65 1.67